Calculated bond dissociation enthalpies (isolated molecules, 298.15 K, ±2 kJ/mol):

COC(=O)CNS(=O)(=O)c1cccc([N+](=O)[O-])c1:

bond: radicals formed; bond dissociation enthalpy (kJ/mol)
C-H: COC(=O)CNS(=O)(=O)c1[c]c([N+](=O)[O-])ccc1 + [H]; 487
C-H: COC(=O)CNS(=O)(=O)c1cc[c]c([N+](=O)[O-])c1 + [H]; 485
C-H: COC(=O)CNS(=O)(=O)c1[c]ccc([N+](=O)[O-])c1 + [H]; 483
C-H: COC(=O)CNS(=O)(=O)c1c[c]cc([N+](=O)[O-])c1 + [H]; 477
N-H: COC(=O)C[N]S(=O)(=O)c1cccc([N+](=O)[O-])c1 + [H]; 443
C-O: C[O] + O=[C]CNS(=O)(=O)c1cccc([N+](=O)[O-])c1; 430
C-H: [CH2]OC(=O)CNS(=O)(=O)c1cccc([N+](=O)[O-])c1 + [H]; 419
C-O: [CH3] + [O]C(=O)CNS(=O)(=O)c1cccc([N+](=O)[O-])c1; 382
C-C: CO[C]=O + [CH2]NS(=O)(=O)c1cccc([N+](=O)[O-])c1; 377
C-H: COC(=O)[CH]NS(=O)(=O)c1cccc([N+](=O)[O-])c1 + [H]; 367
C-N: [CH2]C(=O)OC + [NH]S(=O)(=O)c1cccc([N+](=O)[O-])c1; 365
C-S: COC(=O)CN[S](=O)=O + O=[N+]([O-])c1c[c]ccc1; 357
N-S: COC(=O)C[NH] + O=[N+]([O-])c1cccc([S](=O)=O)c1; 320
C-N: COC(=O)CNS(=O)(=O)c1c[c]ccc1 + O=[N+][O-]; 303

C=CC1CCN([N+](=O)[O-])C1:

C-H: [CH]=CC1CCN([N+](=O)[O-])C1 + [H]; 466
C-H: C=[C]C1CCN([N+](=O)[O-])C1 + [H]; 455
C-C: [CH]=C + O=[N+]([O-])N1C[CH]CC1; 415
C-H: C=CC1[CH]CN([N+](=O)[O-])C1 + [H]; 414
C-H: C=CC1[CH]N([N+](=O)[O-])CC1 + [H]; 386
C-H: C=CC1C[CH]N([N+](=O)[O-])C1 + [H]; 386
C-H: C=C[C]1CCN([N+](=O)[O-])C1 + [H]; 349
N-N: C=CC1CC[N]C1 + O=[N+][O-]; 195

CC(=O)C1CCC(=O)C(C(C)C)C1:

C-H: [CH2]C(C)C1CC(C(C)=O)CCC1=O + [H]; 423
C-H: CC(=O)C1[CH]CC(=O)C(C(C)C)C1 + [H]; 414
C-H: CC(=O)C1[CH]C(C(C)C)C(=O)CC1 + [H]; 408
C-H: [CH2]C(=O)C1CCC(=O)C(C(C)C)C1 + [H]; 402
C-H: C[C](C)C1CC(C(C)=O)CCC1=O + [H]; 401
C-H: CC(=O)C1C[CH]C(=O)C(C(C)C)C1 + [H]; 379
C-H: CC(=O)[C]1CCC(=O)C(C(C)C)C1 + [H]; 373
C-H: CC(=O)C1CCC(=O)[C](C(C)C)C1 + [H]; 368
C-C: C[CH]C1CC(C(C)=O)CCC1=O + [CH3]; 365
C-C: [CH3] + CC(C)C1CC([C]=O)CCC1=O; 351
C-C: C[C]=O + CC(C)C1C[CH]CCC1=O; 342
C-C: CC(=O)C1C[CH]C(=O)CC1 + C[CH]C; 332

CSc1ccncc1CN:

C-H: CSc1[c]cncc1CN + [H]; 469
C-H: CSc1ccn[c]c1CN + [H]; 449
C-H: CSc1c[c]ncc1CN + [H]; 448
N-H: CSc1ccncc1C[NH] + [H]; 424
C-C: CSc1[c]cncc1 + [CH2]N; 402
C-H: [CH2]Sc1ccncc1CN + [H]; 402
C-S: C[S] + NCc1[c]ccnc1; 366
C-H: CSc1ccncc1[CH]N + [H]; 339
C-N: [CH2]c1cnccc1SC + [NH2]; 307
C-S: [CH3] + NCc1cnccc1[S]; 297